**Computed enthalpies of isomers (isolated molecules, 298.15 K, machine-learned potential, ±0.3 kcal/mol)**

C8H15OPS2

| isomer | relative enthalpy (kcal/mol) |
| --- | --- |
| CC(=O)[C@H]1CCS[C@@H](P(C)C)S1 | 1.0 |
| CC(=O)[C@H]1CCS[C@H](P(C)C)S1 | 0.0 |

C5H11FO

| isomer | relative enthalpy (kcal/mol) |
| --- | --- |
| COCCCCF | 22.0 |
| COC[C@H](C)CF | 20.7 |
| COCC[C@H](C)F | 17.2 |
| OCCCCCF | 13.6 |
| C[C@H](CF)CCO | 11.8 |
| CCC[C@H](O)CF | 9.0 |
| CC(C)[C@H](O)CF | 8.3 |
| CC(C)C[C@H](O)F | 0.0 |

C14H13NO2S

| isomer | relative enthalpy (kcal/mol) |
| --- | --- |
| CS(=O)(=O)/C=C/C=C\C=C/c1ccc(C#N)cc1 | 4.2 |
| CS(=O)(=O)/C=C/C=C/C=C\c1ccc(C#N)cc1 | 2.6 |
| CS(=O)(=O)/C=C/C=C\C=C\c1ccc(C#N)cc1 | 1.4 |
| CS(=O)(=O)/C=C/C=C/C=C/c1ccc(C#N)cc1 | 0.0 |

C12H13F3

| isomer | relative enthalpy (kcal/mol) |
| --- | --- |
| Cc1ccc([C@H]2CC[C@H]2C(F)(F)F)cc1 | 2.7 |
| Cc1ccc([C@H]2CC[C@@H]2C(F)(F)F)cc1 | 0.0 |